Electron affinities of radicals, calculated (isolated molecules, 298.15 K, machine-learned potential, ±0.02 eV)

| radical | anion | electron affinity (eV) |
| --- | --- | --- |
| [O]C(C(O)CB(O)O)C1CC1 | [O-]C(C(O)CB(O)O)C1CC1 | 2.930 |
| [O]CC(O)C[N+](=O)[O-] | O=[N+]([O-])CC(O)C[O-] | 2.953 |
| [O]C(CO)C[N+](=O)[O-] | O=[N+]([O-])CC([O-])CO | 3.211 |
| [O]C(c1ccc(C(F)(F)F)cc1)C(O)CB(O)O | [O-]C(c1ccc(C(F)(F)F)cc1)C(O)CB(O)O | 3.332 |
| [O]C(CB(O)O)C(O)C1CC1 | [O-]C(CB(O)O)C(O)C1CC1 | 3.359 |
| [O]B(O)CC(O)C(O)C1CC1 | [O-]B(O)CC(O)C(O)C1CC1 | 3.650 |
| [O]C(CB(O)O)C(O)c1ccc(C(F)(F)F)cc1 | [O-]C(CB(O)O)C(O)c1ccc(C(F)(F)F)cc1 | 3.706 |
| [O]C(CB(O)O)C(O)[N+](=O)[O-] | O=[N+]([O-])C(O)C([O-])CB(O)O | 3.972 |
| [O]C(C(O)CB(O)O)[N+](=O)[O-] | O=[N+]([O-])C([O-])C(O)CB(O)O | 4.012 |
| [O]B(O)CC(O)C(O)c1ccc(C(F)(F)F)cc1 | [O-]B(O)CC(O)C(O)c1ccc(C(F)(F)F)cc1 | 4.025 |
| [O]B(O)CC(O)C(O)[N+](=O)[O-] | O=[N+]([O-])C(O)C(O)CB([O-])O | 4.176 |